# Vibrations (computed, isolated molecules, harmonic)

## Cc1ccccc1COc1nc2c([nH]1)CCCCC2, C16H20N2O

Frequencies (harmonic, cm-1): 16, 24, 46, 51, 84, 123, 128, 161, 173, 207, 237, 274, 292, 309, 321, 354, 365, 385, 410, 447, 449, 490, 506, 537, 573, 599, 624, 663, 720, 727, 733, 757, 761, 800, 826, 846, 862, 877, 894, 920, 960, 974, 981, 993, 1000, 1011, 1022, 1058, 1064, 1069, 1083, 1102, 1122, 1134, 1143, 1176, 1180, 1196, 1217, 1242, 1252, 1256, 1266, 1270, 1306, 1313, 1319, 1334, 1357, 1387, 1388, 1396, 1403, 1407, 1417, 1454, 1482, 1484, 1485, 1491, 1491, 1494, 1499, 1508, 1518, 1521, 1535, 1612, 1630, 1659, 1660, 3006, 3008, 3012, 3024, 3026, 3040, 3055, 3057, 3066, 3070, 3075, 3088, 3106, 3106, 3131, 3172, 3176, 3191, 3206, 3677
Zero-point energy: 9.124 eV
Entropy at 298.15 K (vibrations below 60 cm^-1 counted as 60): 554.0 J/(mol K)
Rotational constants (GHz): 1.264, 0.140, 0.136

## F[C@@H](Cc1ccccc1)Cc1cccs1, C13H13FS

Frequencies (harmonic, cm-1): 23, 31, 66, 75, 97, 126, 208, 257, 311, 318, 347, 405, 414, 467, 492, 505, 576, 627, 628, 644, 704, 709, 714, 758, 765, 809, 837, 860, 864, 870, 914, 918, 938, 991, 998, 1006, 1020, 1049, 1052, 1062, 1097, 1105, 1124, 1164, 1173, 1203, 1210, 1229, 1243, 1275, 1315, 1331, 1357, 1372, 1387, 1396, 1419, 1474, 1485, 1488, 1489, 1535, 1582, 1631, 1654, 3044, 3051, 3056, 3097, 3105, 3173, 3182, 3191, 3200, 3208, 3208, 3225, 3256
Zero-point energy: 6.149 eV
Entropy at 298.15 K (vibrations below 60 cm^-1 counted as 60): 482.8 J/(mol K)
Rotational constants (GHz): 0.936, 0.358, 0.282

## NCc1cc2ccc(C(N)=O)cc2o1, C10H10N2O2

Frequencies (harmonic, cm-1): 49, 63, 75, 126, 156, 223, 249, 277, 311, 322, 389, 400, 429, 457, 510, 534, 552, 607, 625, 654, 720, 749, 755, 772, 811, 842, 845, 882, 906, 922, 946, 964, 981, 1091, 1104, 1106, 1143, 1156, 1176, 1217, 1265, 1302, 1339, 1365, 1374, 1395, 1398, 1464, 1484, 1525, 1621, 1628, 1642, 1668, 1670, 1755, 3061, 3113, 3188, 3205, 3225, 3258, 3502, 3588, 3598, 3729
Zero-point energy: 5.174 eV
Entropy at 298.15 K (vibrations below 60 cm^-1 counted as 60): 456.9 J/(mol K)
Rotational constants (GHz): 1.938, 0.346, 0.300